# Proton affinities (computed, isolated molecules, 298.15 K, ±0.5 kcal/mol)

## O=CCCOC=O

ion formed: atom; proton affinity (kcal/mol)
O=CCCOC=[OH+]: O; 200.2

## O=COCCB(O)O

OB(O)CCOC=[OH+]: O; 202.0
O=COCCB(O)[OH2+]: O; 188.0
O=C[OH+]CCB(O)O: O; 188.0

## O=COCCC(F)(F)F

[OH+]=COCCC(F)(F)F: O; 186.4
O=C[OH+]CCC(F)(F)F: O; 169.0

## O=COCCC(F)F

[OH+]=COCCC(F)F: O; 190.8
O=C[OH+]CCC(F)F: O; 172.8

## O=COCCC1CCC1

[OH+]=COCCC1CCC1: O; 193.8
O=C[OH+]CCC1CCC1: O; 177.3

## O=COCCCF

[OH+]=COCCCF: O; 193.0
O=C[OH+]CCCF: O; 177.6